Enthalpies of isomers, computed (isolated molecules, 298.15 K):

C6H4F3NO2 (±0.02 eV)

isomer,relative enthalpy (eV)
Oc1ccncc1OC(F)(F)F,0.000
Cc1nocc1C(=O)C(F)(F)F,1.388
FC(F)[C@]1(F)Nc2occc2O1,1.986

C8H12F3N3O6S (±0.013 eV)

isomer,relative enthalpy (eV)
NCS(=O)(=O)[C@]1(O)[C@@H](C(N)=O)[C@H](C(N)=O)[C@H]1OC(F)(F)F,0.000
NCS(=O)(=O)[C@]1(O)[C@@H](C(N)=O)[C@@H](C(N)=O)[C@H]1OC(F)(F)F,0.069
NCS(=O)(=O)[C@]1(O)[C@H](OC(F)(F)F)[C@H](C(N)=O)[C@H]1C(N)=O,0.146
NCS(=O)(=O)[C@]1(O)[C@@H](OC(F)(F)F)[C@H](C(N)=O)[C@@H]1C(N)=O,0.293

C6H12N2O4 (±0.01 eV)

isomer,relative enthalpy (eV)
CC(=O)NC[C@H](O)[C@H](O)C(N)=O,0.000
CC(=O)NC[C@H](O)[C@@H](O)C(N)=O,0.065

C7H11NO2 (±0.02 eV)

isomer,relative enthalpy (eV)
NC[C@H]1CCC=C1C(=O)O,0.000
C=C/C=C(\CCO)C(N)=O,0.654
C=C(C)[C@H](O)/C=C/C(N)=O,0.711
N[C@H]1C(=O)OC[C@@H]1C1CC1,0.819
CC(=O)N/C(=C\O)C1CC1,0.935
C=C[C@H](OC(C)=N)C(C)=O,0.997
C=CCCC(=N)C(=O)OC,1.021
COC(=O)C/N=C/C1CC1,1.515
C=CC[C@](O)(C#N)COC,1.697
N#CCOCOCC1CC1,2.278
C=CC[C@H]1C[N@]1OC(C)=O,2.956
O=[N+]([O-])[C@H]1CC[C@@H]1C1CC1,4.255

C4H5F3O2 (±0.008 eV)

isomer,relative enthalpy (eV)
O/C=C\[C@H](O)C(F)(F)F,0.000
O/C=C/[C@H](O)C(F)(F)F,0.084

C12H22 (±0.02 eV)

isomer,relative enthalpy (eV)
CC(C)(C)[C@H]1C[C@@H]2CCC[C@H]1C2,0.000
C1CCC[C@H]2CCCC[C@@H]2CC1,0.255
C=C(C)[C@H]1CC[C@@H](C(C)(C)C)C1,0.645
CC(C)(C)[C@H]1CC[C@@H]2CC[C@@H]2C1,0.836
CC(C)(C)C1=C[C@H](C(C)(C)C)C1,1.323

C12H18 (±0.02 eV)

isomer,relative enthalpy (eV)
C=CC[C@H](C=C)CC(C=C)C=C,0.000
C=CC/C=C/[C@H]1C[C@@H]1C1CCC1,0.338
C#C[C@H](C=C)C[C@H](C=C)C(C)C,0.403
C#CC[C@H](C=C)C[C@@H](C=C)CC,0.455

C5H14NPSi (±0.008 eV)

isomer,relative enthalpy (eV)
C/N=C(\[SiH3])CP(C)C,0.000
C/N=C(/[SiH3])CP(C)C,0.080